Computed isomers of C12H17N2O2PS (gas phase, 298.15 K, ±0.3 kcal/mol)

{"isomer": "CC[P@](C)c1ccc2c(n1)CN[C@@H](C(=O)OC)S2", "enthalpy_above_the_lowest_of_these_kcal_per_mol": 0.0}
{"isomer": "CC[P@](C)c1ccc2c(n1)CN[C@H](C(=O)OC)S2", "enthalpy_above_the_lowest_of_these_kcal_per_mol": 0.7}